## Geometry (calculated, gas phase, Å, at the energy minimum)

29
C8H17N3O
H -0.551 -3.199 -1.340
H -0.475 -0.299 -1.664
H 0.001 -2.194 -2.697
N 1.846 2.600 1.182
H -2.550 0.686 -0.646
C 1.312 -2.256 0.370
H 2.168 -2.891 0.146
C -0.080 -0.540 -0.664
H -0.428 2.148 -1.061
C -1.300 1.627 0.826
O 0.414 4.129 0.313
H 0.548 -2.877 0.859
H -0.952 1.432 1.844
C 0.308 -2.656 -1.760
H -0.912 -1.064 1.243
C -1.274 -0.799 0.248
H -2.984 0.289 1.007
H 2.370 3.309 1.660
H -1.873 2.553 0.838
H 1.087 -3.385 -1.977
N 0.691 0.583 -0.137
C -2.137 0.453 0.340
C 0.748 2.971 0.480
N 0.841 -1.648 -0.864
H 2.003 1.625 1.363
C -0.080 1.822 -0.072
H -1.851 -1.642 -0.136
H 1.626 -1.478 1.062
H 1.483 0.704 -0.760

Structure: CN(C)[C@H]1CCC[C@@H](C(N)=O)N1

39
C14H16ClN4O3P
H 1.888 2.058 -1.412
H -0.106 5.517 -2.559
C 3.222 -1.672 -1.064
P -0.307 1.071 -1.392
C 0.897 2.469 -1.203
N -1.379 -1.016 1.441
H -2.569 1.098 -0.505
Cl -2.386 -4.245 -1.475
H 4.514 1.665 2.371
C 0.579 3.562 -2.169
H -4.874 -4.464 2.500
H 0.889 2.835 -0.174
C -1.008 -2.063 -0.684
O 2.291 1.687 1.878
H -0.017 5.028 -0.777
C 0.126 4.766 -1.818
H 4.796 -0.785 0.040
O -3.543 -3.786 1.164
C -4.167 -3.645 2.442
C -1.964 -2.990 -0.385
N 1.917 -1.492 -1.106
N 3.819 -0.845 -0.184
C 0.272 0.015 0.051
C -1.766 1.829 -0.577
C -2.608 -2.880 0.866
C -0.737 -1.077 0.286
H -1.528 2.194 0.423
H 0.289 0.639 0.944
C 1.649 -0.498 -0.201
H -4.676 -2.687 2.515
C 2.826 -0.075 0.384
H 3.771 -2.387 -1.652
C 3.099 0.942 1.385
N -2.321 -1.929 1.727
H 0.705 3.329 -3.221
H -0.466 -2.083 -1.617
O 4.416 0.967 1.712
H -3.429 -3.712 3.237
H -2.111 2.660 -1.192

Structure: C=CC[P@](C)[C@@H](c1cc(Cl)c(OC)nn1)c1nc[nH]c1C(=O)O

32
C10H19O2P
C 0.269 1.264 -0.985
H -1.158 1.744 0.557
O 2.620 0.999 -0.793
H 1.431 1.516 0.811
H 0.323 0.650 -1.888
H -3.738 -0.960 -1.253
H -0.237 -1.807 1.407
H -0.173 -0.157 1.998
H -2.313 -2.738 1.939
C -4.047 -0.349 -0.402
C -1.086 1.076 -0.307
H -1.878 1.366 -0.997
C -1.284 -0.365 0.169
H -4.000 -2.669 1.450
C 1.389 0.852 -0.054
H -4.094 0.694 -0.708
H 5.036 0.360 -1.548
H -1.284 -1.029 -0.707
H -2.740 -2.868 0.219
O 3.756 1.199 1.141
H 0.408 2.303 -1.287
H 4.818 2.100 -1.638
P -2.911 -0.549 1.031
H -5.049 -0.650 -0.099
C -0.132 -0.769 1.091
H 5.828 1.406 -0.344
H 2.033 -0.839 1.095
C 3.738 1.155 -0.062
H 1.296 -1.237 -0.460
C 1.224 -0.582 0.412
C 4.942 1.265 -0.952
C -2.989 -2.382 1.164

Structure: CC(=O)O[C@@H]1CC[C@@H](P(C)C)CC1